Conformers (computed, isolated molecules, atoms numbered as in the SMILES, hydrogens last, machine-learned potential, ±0.4 kJ/mol)

C=C[C@H](CC(C)=O)S/C=C/c1ccc(C)cc1:

conformer: shape | relative energy (kJ/mol)
1: C1-C2-C3-C4 8°; C2-C3-C4-C5 173°; C3-C4-C5-C6 124°; C2-C3-S8-C9 66°; C3-S8-C9-C10 142° | 0.00
2: C1-C2-C3-C4 8°; C2-C3-C4-C5 161°; C3-C4-C5-C6 143°; C2-C3-S8-C9 -169°; C3-S8-C9-C10 -134° | 2.13
3: C1-C2-C3-C4 9°; C2-C3-C4-C5 162°; C3-C4-C5-C6 142°; C2-C3-S8-C9 -169°; C3-S8-C9-C10 -133° | 2.32
4: C1-C2-C3-C4 -118°; C2-C3-C4-C5 75°; C3-C4-C5-C6 -160°; C2-C3-S8-C9 -62°; C3-S8-C9-C10 150° | 4.06
5: C1-C2-C3-C4 -128°; C2-C3-C4-C5 166°; C3-C4-C5-C6 140°; C2-C3-S8-C9 -72°; C3-S8-C9-C10 145° | 5.64

C=C[C@H](CC(C)=O)S/C=C\c1ccc(C)cc1:

1: C1-C2-C3-C4 -120°; C2-C3-C4-C5 73°; C3-C4-C5-C6 -161°; C2-C3-S8-C9 -64°; C3-S8-C9-C10 -166° | 0.00
2: C1-C2-C3-C4 -117°; C2-C3-C4-C5 75°; C3-C4-C5-C6 -159°; C2-C3-S8-C9 -63°; C3-S8-C9-C10 168° | 0.43
3: C1-C2-C3-C4 -125°; C2-C3-C4-C5 165°; C3-C4-C5-C6 143°; C2-C3-S8-C9 -68°; C3-S8-C9-C10 -176° | 2.59
4: C1-C2-C3-C4 -119°; C2-C3-C4-C5 173°; C3-C4-C5-C6 118°; C2-C3-S8-C9 -159°; C3-S8-C9-C10 -148° | 3.59
5: C1-C2-C3-C4 -129°; C2-C3-C4-C5 168°; C3-C4-C5-C6 145°; C2-C3-S8-C9 -59°; C3-S8-C9-C10 -45° | 4.02

C=C[C@H](CC)S/C=C/C(C)(C)C:

1: C1-C2-C3-C4 -128°; C2-C3-C4-C5 64°; C2-C3-S6-C7 -63°; C3-S6-C7-C8 -140°; C7-C8-C9-C10 -2° | 0.00
2: C1-C2-C3-C4 -127°; C2-C3-C4-C5 173°; C2-C3-S6-C7 -64°; C3-S6-C7-C8 -142°; C7-C8-C9-C10 -3° | 1.61
3: C1-C2-C3-C4 -124°; C2-C3-C4-C5 65°; C2-C3-S6-C7 -62°; C3-S6-C7-C8 180°; C7-C8-C9-C10 -2° | 2.46
4: C1-C2-C3-C4 -123°; C2-C3-C4-C5 176°; C2-C3-S6-C7 -59°; C3-S6-C7-C8 149°; C7-C8-C9-C10 -116° | 3.32
5: C1-C2-C3-C4 13°; C2-C3-C4-C5 174°; C2-C3-S6-C7 70°; C3-S6-C7-C8 -105°; C7-C8-C9-C10 -121° | 6.80

C=C[C@H](CC)S/C=C\C(C)(C)C:

1: C1-C2-C3-C4 -125°; C2-C3-C4-C5 64°; C2-C3-S6-C7 -64°; C3-S6-C7-C8 -178°; C7-C8-C9-C10 -180° | 0.00
2: C1-C2-C3-C4 9°; C2-C3-C4-C5 173°; C2-C3-S6-C7 66°; C3-S6-C7-C8 156°; C7-C8-C9-C10 -63° | 0.82
3: C1-C2-C3-C4 -124°; C2-C3-C4-C5 173°; C2-C3-S6-C7 -64°; C3-S6-C7-C8 -170°; C7-C8-C9-C10 6° | 4.03
4: C1-C2-C3-C4 -119°; C2-C3-C4-C5 -60°; C2-C3-S6-C7 -67°; C3-S6-C7-C8 180°; C7-C8-C9-C10 -63° | 4.56

C=C[C@H](CC)S/C=C/C(N)=O:

1: C1-C2-C3-C4 -126°; C2-C3-C4-C5 65°; C2-C3-S6-C7 -61°; C3-S6-C7-C8 -178°; C7-C8-C9-N10 179° | 0.00
2: C1-C2-C3-C4 -125°; C2-C3-C4-C5 174°; C2-C3-S6-C7 -63°; C3-S6-C7-C8 -176°; C7-C8-C9-N10 179° | 1.77
3: C1-C2-C3-C4 -126°; C2-C3-C4-C5 174°; C2-C3-S6-C7 -61°; C3-S6-C7-C8 -171°; C7-C8-C9-N10 -180° | 1.89
4: C1-C2-C3-C4 -123°; C2-C3-C4-C5 67°; C2-C3-S6-C7 -171°; C3-S6-C7-C8 -171°; C7-C8-C9-N10 180° | 5.54
5: C1-C2-C3-C4 -120°; C2-C3-C4-C5 64°; C2-C3-S6-C7 64°; C3-S6-C7-C8 -179°; C7-C8-C9-N10 -180° | 7.06

C=C[C@H](CC)S/C=C/OC(F)(F)F:

1: C1-C2-C3-C4 -129°; C2-C3-C4-C5 65°; C2-C3-S6-C7 -62°; C3-S6-C7-C8 -127°; C7-C8-O9-C10 -163° | 0.00
2: C1-C2-C3-C4 -129°; C2-C3-C4-C5 64°; C2-C3-S6-C7 -63°; C3-S6-C7-C8 -129°; C7-C8-O9-C10 -178° | 0.20
3: C1-C2-C3-C4 -128°; C2-C3-C4-C5 174°; C2-C3-S6-C7 -62°; C3-S6-C7-C8 -127°; C7-C8-O9-C10 -165° | 1.67
4: C1-C2-C3-C4 -131°; C2-C3-C4-C5 64°; C2-C3-S6-C7 -63°; C3-S6-C7-C8 -126°; C7-C8-O9-C10 -3° | 3.96
5: C1-C2-C3-C4 -130°; C2-C3-C4-C5 172°; C2-C3-S6-C7 -62°; C3-S6-C7-C8 -128°; C7-C8-O9-C10 -2° | 5.61